## Calculated geometry and vibrations (isolated molecules, Å, at the energy minimum)

### CCOc1ccccc1NCc1cc(C#N)ncn1, C14H14N4O

Frequencies (harmonic, cm-1): 5, 26, 32, 64, 99, 110, 128, 141, 164, 180, 227, 255, 271, 308, 334, 348, 356, 434, 461, 474, 480, 526, 530, 564, 572, 607, 614, 639, 713, 748, 754, 776, 786, 798, 828, 836, 858, 909, 931, 933, 947, 980, 991, 1004, 1018, 1072, 1084, 1112, 1146, 1157, 1174, 1179, 1190, 1205, 1237, 1256, 1261, 1289, 1312, 1327, 1333, 1362, 1371, 1380, 1405, 1434, 1479, 1488, 1495, 1496, 1509, 1514, 1533, 1554, 1585, 1626, 1650, 1652, 2290, 3022, 3052, 3065, 3068, 3114, 3134, 3138, 3188, 3199, 3199, 3209, 3210, 3222, 3590
Zero-point energy: 690 kJ/mol
Entropy at 298.15 K (vibrations below 60 cm^-1 counted as 60): 550.1 J/(mol K)
Rotational constants (GHz): 0.463, 0.300, 0.238

33
CCOc1ccccc1NCc1cc(C#N)ncn1
H -3.7417 -0.4474 -0.1798
N -2.0468 3.7827 0.5515
C -3.6563 -1.1267 -1.0255
H -4.4954 -0.9474 -1.6955
C 2.6394 -0.5301 -1.9608
H 3.6766 -0.3635 -2.2124
H 1.9060 -0.0378 -3.9158
N 0.6488 3.1804 2.6147
H -0.6828 0.6289 0.8617
C 1.2253 -1.0038 2.0968
H -2.2666 -1.5717 -2.6152
C 0.3125 -0.5601 -2.5794
H 2.2477 2.9762 3.8844
C -1.1905 3.2438 1.1126
H -3.7156 -2.1503 -0.6616
H -0.4043 -1.6859 1.0289
C 0.9928 0.4842 2.2347
O -1.2993 -1.1526 -0.8437
H -2.2879 0.1307 -2.1196
C -0.0243 1.1414 1.5478
H -0.4544 -0.4012 -3.3213
C 2.3019 -0.9384 -0.6725
C -0.1494 2.5016 1.7848
H 2.3004 -1.1722 2.0871
C 0.9758 -1.1663 -0.3238
N 0.5982 -1.6163 0.9490
C -0.0219 -0.9570 -1.2935
C 1.5863 2.4486 3.2111
C -2.3598 -0.8986 -1.7598
H 0.8521 -1.4911 2.9985
C 1.6510 -0.3483 -2.9134
H 3.0802 -1.0926 0.0614
N 1.8022 1.1406 3.0687

### CCOc1ccccc1OC(F)(F)F, C9H9F3O2

Frequencies (harmonic, cm-1): 35, 51, 74, 90, 122, 146, 197, 255, 271, 310, 317, 380, 440, 469, 526, 533, 565, 601, 637, 638, 684, 753, 764, 806, 834, 843, 869, 932, 952, 954, 991, 1064, 1088, 1133, 1153, 1180, 1189, 1204, 1234, 1264, 1293, 1305, 1312, 1317, 1338, 1405, 1435, 1492, 1494, 1510, 1528, 1550, 1638, 1656, 3017, 3054, 3062, 3136, 3143, 3192, 3208, 3220, 3227
Zero-point energy: 449 kJ/mol
Entropy at 298.15 K (vibrations below 60 cm^-1 counted as 60): 470.4 J/(mol K)
Rotational constants (GHz): 0.803, 0.628, 0.383

23
CCOc1ccccc1OC(F)(F)F
H -1.7978 0.7495 1.5100
F 0.5511 -1.2705 -2.3189
O 1.8906 -0.8802 -0.5772
C -1.0946 -1.1161 2.2935
H -0.5802 2.5464 -2.4889
C 1.7108 -1.5523 -1.7298
H -1.2895 3.8641 -1.5448
F 1.7431 -2.8774 -1.5541
C -0.0733 0.0440 0.4387
H -0.1854 -2.9674 2.8903
H -1.8685 -1.1558 3.0468
C -0.1544 -2.1308 2.2088
C -0.5655 3.0512 -1.5254
H 0.4259 3.4695 -1.3676
H -1.9058 1.6556 -0.5705
F 2.6941 -1.2216 -2.5463
H 1.5932 -2.8279 1.1419
C 0.8653 -0.9921 0.3626
C 0.8383 -2.0614 1.2346
C -1.0590 -0.0308 1.4201
O 0.0610 1.0449 -0.4560
C -0.9112 2.0841 -0.4221
H -0.8880 2.5747 0.5542

### CCOc1ccccc1OCc1ccc(F)c(SC)c1C(=O)O, C17H17FO4S

Frequencies (harmonic, cm-1): 6, 26, 35, 52, 61, 65, 86, 96, 101, 117, 137, 151, 161, 167, 194, 217, 250, 264, 279, 314, 317, 333, 343, 362, 398, 410, 460, 483, 497, 519, 525, 551, 581, 584, 605, 620, 644, 672, 727, 743, 753, 755, 762, 778, 798, 830, 837, 841, 866, 892, 947, 951, 960, 970, 982, 988, 1001, 1024, 1041, 1068, 1087, 1129, 1134, 1152, 1154, 1177, 1189, 1214, 1227, 1259, 1277, 1285, 1292, 1308, 1310, 1316, 1332, 1355, 1377, 1402, 1404, 1434, 1448, 1474, 1488, 1494, 1497, 1506, 1509, 1519, 1530, 1544, 1626, 1635, 1637, 1648, 1809, 3014, 3052, 3058, 3058, 3086, 3132, 3140, 3146, 3149, 3167, 3185, 3188, 3201, 3212, 3214, 3220, 3753
Zero-point energy: 816 kJ/mol
Entropy at 298.15 K (vibrations below 60 cm^-1 counted as 60): 657.7 J/(mol K)
Rotational constants (GHz): 0.412, 0.148, 0.145

40
CCOc1ccccc1OCc1ccc(F)c(SC)c1C(=O)O
H -1.6306 -3.0142 0.9770
H 0.1549 3.4521 2.7052
C 0.5069 1.6271 2.5891
O 1.6008 1.7326 3.0762
C -1.8279 1.1473 -3.0575
H -0.6016 -0.2070 -4.1747
H 3.2822 -2.1930 -4.5610
H 0.9622 -1.7411 -3.7755
H -0.8326 -0.8805 5.5836
H -2.5005 -1.4093 5.2170
C 0.4983 -0.3560 1.0744
H -0.9249 2.6190 -0.1403
C -1.1790 -2.0850 1.2914
H 1.6209 -0.3255 -4.6124
C 0.2847 1.2839 -1.2537
H 2.0778 -0.5212 -0.3518
C -0.0965 0.3337 2.1367
H 0.3848 -2.0858 -0.1750
O 1.3226 1.4158 -0.3633
C -0.0585 -1.5600 0.6600
C -1.8618 -0.5619 5.4420
C 3.1112 -1.5774 -3.6794
C -1.7407 -1.3811 2.3362
C 0.3971 0.4769 -2.3991
C 1.6790 0.2174 0.3408
C -0.6688 0.4082 -3.2909
H -2.8279 2.5275 -1.7533
O -0.3089 2.6722 2.3716
F -2.8341 -1.8864 2.9241
S -1.9556 0.6964 4.1484
C -1.9315 1.9533 -1.9357
C 1.7333 -0.9668 -3.7346
H -2.2136 -0.0732 6.3477
H 2.4587 0.5288 1.0299
C -0.8724 2.0119 -1.0331
H -2.6432 1.0859 -3.7640
C -1.2220 -0.1711 2.7972
O 1.5724 -0.1914 -2.5546
H 3.8702 -0.7993 -3.6440
H 3.2146 -2.2030 -2.7948

### CCOc1ccccc1SCBr, C9H11BrOS

Frequencies (harmonic, cm-1): 21, 38, 68, 108, 124, 145, 200, 240, 261, 263, 310, 342, 419, 467, 497, 554, 588, 609, 703, 735, 748, 763, 819, 836, 844, 868, 948, 957, 992, 1064, 1080, 1100, 1142, 1146, 1160, 1181, 1189, 1214, 1279, 1307, 1312, 1320, 1404, 1433, 1440, 1478, 1494, 1509, 1514, 1534, 1625, 1634, 3020, 3052, 3065, 3113, 3133, 3140, 3189, 3197, 3197, 3213, 3224
Zero-point energy: 476 kJ/mol
Entropy at 298.15 K (vibrations below 60 cm^-1 counted as 60): 474.6 J/(mol K)
Rotational constants (GHz): 0.690, 0.433, 0.332

23
CCOc1ccccc1SCBr
C -2.7785 1.7352 -0.5293
H 0.6054 -0.1365 -3.8245
C 2.4098 -1.2475 1.7304
H -2.2915 2.6429 -0.8786
O -0.6825 0.6867 -0.2548
Br 0.7847 -2.4077 -2.8215
C 0.2935 0.0489 0.4379
C 1.2095 -1.0338 2.3894
H -3.0095 1.1103 -1.3899
H 3.4648 -0.9945 -0.1297
H -1.6553 1.6122 1.3096
C 0.5398 -0.4697 -2.7941
C 0.1504 -0.3929 1.7507
S 1.7825 0.4194 -1.8780
H -2.3615 0.0743 0.7807
H -0.7749 -0.2395 2.2833
C -1.8874 0.9969 0.4370
H 1.0820 -1.3679 3.4093
H -0.4489 -0.3000 -2.3876
C 1.5056 -0.1708 -0.2402
C 2.5461 -0.8220 0.4130
H 3.2277 -1.7495 2.2254
H -3.7120 2.0054 -0.0384

### CCOc1cccn1[C@@H](Cl)c1c(OC)ccnc1Cl, C13H14Cl2N2O2

Frequencies (harmonic, cm-1): 16, 35, 48, 66, 76, 82, 100, 105, 140, 164, 188, 201, 230, 248, 260, 265, 298, 315, 333, 356, 379, 438, 498, 537, 545, 562, 613, 628, 638, 695, 702, 721, 745, 769, 791, 827, 829, 840, 855, 864, 899, 906, 949, 981, 1033, 1085, 1093, 1104, 1105, 1148, 1181, 1188, 1192, 1210, 1213, 1236, 1266, 1270, 1300, 1305, 1321, 1340, 1360, 1402, 1416, 1432, 1443, 1473, 1493, 1496, 1507, 1507, 1512, 1514, 1533, 1541, 1612, 1617, 1627, 3022, 3034, 3052, 3064, 3110, 3133, 3138, 3150, 3169, 3183, 3234, 3252, 3270, 3300
Zero-point energy: 669 kJ/mol
Entropy at 298.15 K (vibrations below 60 cm^-1 counted as 60): 586.3 J/(mol K)
Rotational constants (GHz): 0.345, 0.331, 0.252

33
CCOc1cccn1[C@@H](Cl)c1c(OC)ccnc1Cl
C -2.7604 -1.1948 2.4633
Cl -0.0242 2.9604 -1.8178
H -1.4908 1.9035 -0.3624
C 2.9187 -0.4263 -2.0148
C 0.0584 0.8580 1.5392
C -0.5002 1.6416 -0.7153
O 1.7293 0.2762 -1.6875
Cl -3.2889 0.4752 -1.2385
C -1.4172 -0.5446 2.6722
C 2.0994 1.7193 1.8331
H -3.5360 -0.4405 2.3498
H 2.9786 -0.6139 -3.0869
O -1.1504 0.2615 1.5279
C -0.5884 0.3332 -1.4533
H -3.0053 -1.8209 3.3198
H 1.2827 -2.1437 -2.8555
N 0.3811 1.5970 0.4311
H 3.0472 1.9864 2.2665
H 1.1198 0.4347 3.4053
C 0.4285 -1.5862 -2.5075
N -1.9606 -1.4748 -2.2852
C 0.5605 -0.3436 -1.8932
C 1.6473 2.1239 0.6094
H -0.6223 -1.2880 2.7722
H 2.0958 2.7348 -0.1496
C 1.0918 0.9020 2.4379
H -0.9884 -3.0622 -3.1427
H -2.7492 -1.8144 1.5688
H 2.9742 -1.3673 -1.4678
H -1.4094 0.0882 3.5629
H 3.7321 0.2217 -1.7087
C -0.8484 -2.0988 -2.6707
C -1.8056 -0.2976 -1.7019

### CCOc1cccn1[C@@H](O)c1nnco1, C9H11N3O3

Frequencies (harmonic, cm-1): 23, 42, 71, 76, 90, 101, 154, 187, 236, 246, 263, 303, 329, 378, 401, 485, 523, 617, 643, 653, 676, 694, 722, 752, 826, 831, 844, 858, 861, 899, 943, 964, 992, 1023, 1037, 1093, 1102, 1114, 1134, 1147, 1192, 1220, 1234, 1264, 1283, 1303, 1305, 1336, 1364, 1403, 1426, 1435, 1463, 1494, 1508, 1518, 1534, 1546, 1558, 1619, 1624, 3024, 3053, 3068, 3079, 3135, 3139, 3253, 3268, 3278, 3300, 3778
Zero-point energy: 534 kJ/mol
Entropy at 298.15 K (vibrations below 60 cm^-1 counted as 60): 495.6 J/(mol K)
Rotational constants (GHz): 0.805, 0.577, 0.431

26
CCOc1cccn1[C@@H](O)c1nnco1
C 0.9131 0.4581 3.0453
H -3.3393 -2.2636 -1.4976
O 0.2638 -0.5028 2.3455
C -2.4171 -1.8205 -1.1660
O 0.0877 0.6755 -0.6235
H -1.3155 -3.4890 -0.1828
H -2.5766 0.3250 -1.8304
H -0.6142 1.8639 -2.1517
H 0.3388 3.9440 -1.1214
C 1.1871 -0.8295 1.4167
C 0.6751 2.9585 -0.8040
N 2.2825 -0.1665 1.5257
C -0.7831 -0.3419 -0.7704
N 2.0983 0.7006 2.6125
N -0.4108 -1.5506 -0.2432
O 1.9103 -1.9617 -0.5326
H 0.7271 -2.8258 0.8467
C 0.8556 -1.8530 0.3709
C -0.3960 1.9364 -1.0837
H 1.5877 2.7130 -1.3426
H -1.3247 2.1698 -0.5574
C -1.4179 -2.4668 -0.4997
H 0.4011 0.9140 3.8719
C -2.0212 -0.4562 -1.3443
H 2.3865 -1.1237 -0.5437
H 0.9019 2.9927 0.2598